**Effects of one substituent (calculated, isolated molecules, 298.15 K, ±2 kJ/mol)**

Bond dissociation enthalpy:

substituent	molecule	product	bond dissociation enthalpy (kJ/mol)
dimethylamino	CC(C)CC(=O)Nc1cccc(N(C)C)c1	[CH2]C(C)C + CN(C)c1cccc(N[C]=O)c1	367.3
methylsulfonyl	CC(C)CC(=O)Nc1cccc(S(C)(=O)=O)c1	[CH2]C(C)C + CS(=O)(=O)c1cccc(N[C]=O)c1	371.9
ethyl	CCc1cccc(NC(=O)CC(C)C)c1	CCc1cccc(N[C]=O)c1 + [CH2]C(C)C	367.8
tert-butyl	CC(C)CC(=O)Nc1cccc(C(C)(C)C)c1	[CH2]C(C)C + CC(C)(C)c1cccc(N[C]=O)c1	367.7
vinyl	C=Cc1cccc(NC(=O)CC(C)C)c1	C=Cc1cccc(N[C]=O)c1 + [CH2]C(C)C	368.6
chloro	CC(C)CC(=O)Nc1cccc(Cl)c1	[CH2]C(C)C + O=[C]Nc1cccc(Cl)c1	370.0
methoxycarbonyl	COC(=O)c1cccc(NC(=O)CC(C)C)c1	COC(=O)c1cccc(N[C]=O)c1 + [CH2]C(C)C	369.9
acetyl	CC(=O)c1cccc(NC(=O)CC(C)C)c1	CC(=O)c1cccc(N[C]=O)c1 + [CH2]C(C)C	370.2
cyclopropyl	CC(C)CC(=O)Nc1cccc(C2CC2)c1	[CH2]C(C)C + O=[C]Nc1cccc(C2CC2)c1	366.5
formyl	CC(C)CC(=O)Nc1cccc(C=O)c1	[CH2]C(C)C + O=[C]Nc1cccc(C=O)c1	370.9
nitro	CC(C)CC(=O)Nc1cccc([N+](=O)[O-])c1	[CH2]C(C)C + O=[C]Nc1cccc([N+](=O)[O-])c1	372.7
H	CC(C)CC(=O)Nc1ccccc1	[CH2]C(C)C + O=[C]Nc1ccccc1	368.2
hydroxymethyl	CC(C)CC(=O)Nc1cccc(CO)c1	[CH2]C(C)C + O=[C]Nc1cccc(CO)c1	368.6
mercapto	CC(C)CC(=O)Nc1cccc(S)c1	[CH2]C(C)C + O=[C]Nc1cccc(S)c1	369.8
hydroxy	CC(C)CC(=O)Nc1cccc(O)c1	[CH2]C(C)C + O=[C]Nc1cccc(O)c1	369.7
carboxy	CC(C)CC(=O)Nc1cccc(C(=O)O)c1	[CH2]C(C)C + O=[C]Nc1cccc(C(=O)O)c1	370.5
carbamoyl	CC(C)CC(=O)Nc1cccc(C(N)=O)c1	[CH2]C(C)C + NC(=O)c1cccc(N[C]=O)c1	370.8
ethynyl	C#Cc1cccc(NC(=O)CC(C)C)c1	C#Cc1cccc(N[C]=O)c1 + [CH2]C(C)C	369.4
cyano	CC(C)CC(=O)Nc1cccc(C#N)c1	[CH2]C(C)C + N#Cc1cccc(N[C]=O)c1	372.2
bromo	CC(C)CC(=O)Nc1cccc(Br)c1	[CH2]C(C)C + O=[C]Nc1cccc(Br)c1	370.2
acetamido	CC(=O)Nc1cccc(NC(=O)CC(C)C)c1	CC(=O)Nc1cccc(N[C]=O)c1 + [CH2]C(C)C	368.7
fluoro	CC(C)CC(=O)Nc1cccc(F)c1	[CH2]C(C)C + O=[C]Nc1cccc(F)c1	370.1
trifluoromethyl	CC(C)CC(=O)Nc1cccc(C(F)(F)F)c1	[CH2]C(C)C + O=[C]Nc1cccc(C(F)(F)F)c1	371.2
methoxy	COc1cccc(NC(=O)CC(C)C)c1	COc1cccc(N[C]=O)c1 + [CH2]C(C)C	368.8
acetoxy	CC(=O)Oc1cccc(NC(=O)CC(C)C)c1	CC(=O)Oc1cccc(N[C]=O)c1 + [CH2]C(C)C	369.4
aminomethyl	CC(C)CC(=O)Nc1cccc(CN)c1	[CH2]C(C)C + NCc1cccc(N[C]=O)c1	367.5
methylthio	CSc1cccc(NC(=O)CC(C)C)c1	CSc1cccc(N[C]=O)c1 + [CH2]C(C)C	369.2
amino	CC(C)CC(=O)Nc1cccc(N)c1	[CH2]C(C)C + Nc1cccc(N[C]=O)c1	367.9
methyl	Cc1cccc(NC(=O)CC(C)C)c1	Cc1cccc(N[C]=O)c1 + [CH2]C(C)C	367.7
isopropyl	CC(C)CC(=O)Nc1cccc(C(C)C)c1	[CH2]C(C)C + CC(C)c1cccc(N[C]=O)c1	367.7

substituent	molecule	product	bond dissociation enthalpy (kJ/mol)
silyl	N#CC(N)(N)C[SiH3]	N#C[C](N)C[SiH3] + [NH2]	299.7
H	CC(N)(N)C#N	C[C](N)C#N + [NH2]	302.8
tert-butyl	CC(C)(C)CC(N)(N)C#N	CC(C)(C)C[C](N)C#N + [NH2]	286.4
ethyl	CCCC(N)(N)C#N	CCC[C](N)C#N + [NH2]	303.8
dihydroxyboryl	N#CC(N)(N)CB(O)O	N#C[C](N)CB(O)O + [NH2]	311.2
allyl	C=CCCC(N)(N)C#N	C=CCC[C](N)C#N + [NH2]	305.4

Deprotonation enthalpy:

substituent	molecule	product	deprotonation enthalpy (kJ/mol)
propynyl	CC#CC(N)C(=O)NCC1CCC1	CC#CC(N)C(=O)[N-]CC1CCC1	1481.8
H	NCC(=O)NCC1CCC1	NCC(=O)[N-]CC1CCC1	1494.2
dimethylphosphino	CP(C)C(N)C(=O)NCC1CCC1	CP(C)C(N)C(=O)[N-]CC1CCC1	1481.7
cyano	N#CC(N)C(=O)NCC1CCC1	N#CC(N)C(=O)[N-]CC1CCC1	1439.7
phenoxy	NC(Oc1ccccc1)C(=O)NCC1CCC1	NC(Oc1ccccc1)C(=O)[N-]CC1CCC1	1462.5
4-aminophenyl	Nc1ccc(C(N)C(=O)NCC2CCC2)cc1	Nc1ccc(C(N)C(=O)[N-]CC2CCC2)cc1	1482.3